Calculated reaction thermochemistry (gas phase, 298.15 K, machine-learned potential, ±0.6 kcal/mol):

reaction: type, reaction enthalpy (kcal/mol)
COCCOC(=O)O + ClCl = COC(Cl)COC(=O)O + Cl: chlorination of a saturated carbon, -33.7
COCCOC(=O)O + CN = CNC(=O)OCCOC + O: condensation of the acid with methylamine, -9.1
C#CCNC(=O)c1cccc(C2CC2)c1 + ClCl = C#CC(Cl)NC(=O)c1cccc(C2CC2)c1 + Cl: chlorination of a saturated carbon, -26.6
C#CCNC(=O)c1cccc(C2CC2)c1 + [H][H] = C#CCNC(=O)c1cccc(CCC)c1: opening of the three-membered ring with hydrogen, -35.4
Cc1cccc(F)c1F + ClCl = Cc1c(Cl)ccc(F)c1F + Cl: chlorination of the aromatic ring, -28.3
Cc1cccc(F)c1F + ClCl = Fc1cccc(CCl)c1F + Cl: chlorination of a saturated carbon, -25.6
COCC=CN[N+](=O)[O-] + ClCl = COC(Cl)C=CN[N+](=O)[O-] + Cl: chlorination of a saturated carbon, -32.8
COCC=CN[N+](=O)[O-] + Br = COCC(Br)CN[N+](=O)[O-]: addition of hydrogen bromide to the C=C bond, -15.3
C=CC(OC=CC#N)P(C)C + Br = C=CC(OC(Br)CC#N)P(C)C: addition of hydrogen bromide to the C=C bond, -14.5
C=CC(OC=CC#N)P(C)C + C=CC=C = C=CC(OC1CC=CCC1C#N)P(C)C: Diels-Alder reaction with 1,3-butadiene, -36.5
FC(F)C(Br)CS + N = NC(CS)C(F)F + Br: exchange of bromine for amino, 0.7
FC(F)C(Br)CS + C = CC(F)F + SCCBr: exchange of groups with methane, 0.2
C=CCSSC + Br = CSSCCCBr: addition of hydrogen bromide to the C=C bond, -17.2
C=CCSSC + Br = CSSCC(C)Br: addition of hydrogen bromide to the C=C bond, -19.3
Fc1cccnc1 + O[N+](=O)[O-] = O=[N+]([O-])c1ncccc1F + O: nitration of the aromatic ring with nitric acid, -22.7
Fc1cccnc1 + ClCl = Fc1ccc(Cl)nc1 + Cl: chlorination of the aromatic ring, -29.7
CC(C)c1cccc(C(=O)NCCl)c1 + O = CC(C)c1cccc(C(=O)NCO)c1 + Cl: exchange of chlorine for hydroxyl, 0.4
CC(C)c1cccc(C(=O)NCCl)c1 + O = CC(C)c1cccc(C(=O)O)c1 + NCCl: hydrolysis of the C(=O)-N bond, 0.7
c1cc2nnsc2cn1 + O[N+](=O)[O-] = O=[N+]([O-])c1cc2nnsc2cn1 + O: nitration of the aromatic ring with nitric acid, -26.5
c1cc2nnsc2cn1 + ClCl = Clc1cncc2snnc12 + Cl: chlorination of the aromatic ring, -26.0
CSC(C)(C)CC#N + ClCl = CSC(C)(CCl)CC#N + Cl: chlorination of a saturated carbon, -27.3
CSC(C)(C)CC#N + OO = CS(=O)C(C)(C)CC#N + O: oxidation of the sulfur atom with hydrogen peroxide, -52.3
CCCS(=O)(=O)NCCc1ccccc1 + O[N+](=O)[O-] = CCCS(=O)(=O)NCCc1ccc([N+](=O)[O-])cc1 + O: nitration of the aromatic ring with nitric acid, -29.9
CCCS(=O)(=O)NCCc1ccccc1 + ClCl = CCCS(=O)(=O)NCCc1ccc(Cl)cc1 + Cl: chlorination of the aromatic ring, -28.2